Calculated geometry (isolated molecules, Å, at the energy minimum)

O=C(O)C=C=Cc1ccncc1, C9H7NO2

19
O=C(O)C=C=Cc1ccncc1 C9H7NO2
C 1.207 -2.269 0.870
O 1.497 -2.648 -1.440
C -1.204 3.162 -0.184
H 2.074 0.878 0.548
N -2.396 2.582 -0.331
C -2.434 1.251 -0.205
H 1.596 -3.365 -2.078
C -0.032 2.465 0.087
H -1.424 -0.609 0.149
C -0.082 1.080 0.216
O 1.402 -4.429 -0.079
H -3.407 0.792 -0.328
C 1.184 -0.972 0.688
C 1.377 -3.236 -0.236
C -1.325 0.465 0.064
H -1.183 4.239 -0.288
H 1.101 -2.706 1.854
H 0.904 2.997 0.193
C 1.145 0.323 0.500

Rotational constants (GHz): 2.719, 0.399, 0.377

C#CCc1ccc(-c2ccc(OC)cc2)cc1, C16H14O

31
C#CCc1ccc(-c2ccc(OC)cc2)cc1 C16H14O
C 4.965 1.906 -2.678
H 3.794 -0.094 -1.742
H -3.760 -0.284 0.498
C -3.570 -2.367 2.301
H 1.955 -1.263 -0.640
H -3.331 -2.443 3.363
O 3.806 2.588 -2.241
H -1.922 0.888 -0.643
C 1.707 2.534 -1.220
C -1.694 0.106 0.069
H -3.585 -3.390 1.918
C 1.884 -0.194 -0.784
H 4.722 1.157 -3.433
C -6.011 -1.329 2.042
H -6.985 -0.920 1.945
C 2.845 1.840 -1.637
C -4.907 -1.798 2.160
C -0.105 -1.267 1.219
H 5.478 1.424 -1.843
C -2.473 -1.592 1.600
H -0.920 -2.725 2.556
H 0.918 -1.532 1.449
C 0.742 0.481 -0.359
C 0.675 1.861 -0.592
C -0.363 -0.233 0.313
H 1.659 3.600 -1.389
C -1.144 -1.935 1.850
C -2.735 -0.563 0.704
H 5.611 2.662 -3.111
C 2.932 0.469 -1.420
H -0.190 2.416 -0.255

Rotational constants (GHz): 2.054, 0.165, 0.155

CN(c1ccncc1)c1ccn[nH]1, C9H10N4

23
CN(c1ccncc1)c1ccn[nH]1 C9H10N4
C -0.998 -2.508 2.222
H 1.175 0.263 1.486
N 0.135 -3.035 1.767
C -1.273 -0.574 -1.735
C 0.346 1.746 -1.439
H -2.292 -0.797 1.568
N 1.815 3.148 -0.135
H -1.728 -1.558 -1.680
H -0.221 1.644 -2.350
C -0.473 -1.317 0.447
H -2.058 0.184 -1.679
H 1.257 -2.494 0.151
C 1.081 2.904 -1.221
N 0.430 -2.299 0.685
H -0.765 -0.481 -2.694
C 1.814 2.182 0.791
H 2.403 2.377 1.678
H -1.459 -2.925 3.100
C -1.428 -1.422 1.435
N -0.321 -0.451 -0.642
C 0.364 0.742 -0.466
C 1.124 0.987 0.685
H 1.073 3.683 -1.974

Rotational constants (GHz): 1.813, 0.521, 0.443

CP(C)[C@]12CCCC[C@H]1O[C@@H](CC[C@H](CO)c1cnccn1)CC2, C19H31N2O2P

55
CP(C)[C@]12CCCC[C@H]1O[C@@H](CC[C@H](CO)c1cnccn1)CC2 C19H31N2O2P
H 4.158 1.088 -4.855
C -0.725 -2.901 3.633
H 0.580 2.871 -2.180
H 4.467 3.165 -3.502
C -0.091 0.533 -3.423
H 2.055 -1.916 3.322
H 2.065 -0.455 4.333
H -0.066 0.671 -1.273
C 3.525 2.633 -3.500
H -1.694 -1.652 -2.384
C -0.220 -0.100 -2.030
H -0.641 -3.412 4.593
H -1.767 -2.962 3.321
H -1.317 -2.825 0.901
P -0.233 -1.147 3.896
C 1.394 2.468 -2.771
H 1.687 -2.015 5.051
H -3.326 1.231 2.151
C -0.273 -0.455 2.150
C -1.748 -0.149 1.812
C -0.048 1.993 2.930
H -2.820 -1.575 -0.263
C 0.539 0.855 2.105
H -0.349 -2.692 -0.547
H 1.575 0.651 2.384
H -1.204 -0.960 -4.487
C -1.822 -1.122 -0.328
H 0.906 -0.814 0.383
H 0.561 1.178 1.059
H -2.434 0.778 3.601
H -0.100 -3.423 2.908
C 1.213 1.288 -3.503
C -1.577 -0.749 -1.781
H -0.076 1.726 3.990
O -0.064 0.021 -5.819
H 0.864 0.260 -5.897
H -2.366 -0.056 -2.083
H -0.902 1.257 -3.550
H 0.521 -1.310 -4.342
C -0.799 -2.111 0.260
H -2.370 -1.023 2.051
H -1.905 3.104 3.019
H -1.418 2.624 1.399
H 0.584 -0.832 -1.908
C -1.458 2.294 2.441
C 3.355 1.480 -4.246
C -2.327 1.048 2.549
H 0.588 2.875 2.837
H 0.958 -2.151 1.496
C 0.291 -1.404 1.063
N 2.202 0.802 -4.255
N 2.536 3.145 -2.758
O -1.844 0.094 0.413
C 1.567 -1.407 4.154
C -0.212 -0.517 -4.521

Rotational constants (GHz): 0.365, 0.115, 0.106

CP(C)[C@]12CCCC[C@H]1O[C@@H](CC[C@@H](CO)c1cnccn1)CC2, C19H31N2O2P

55
CP(C)[C@]12CCCC[C@H]1O[C@@H](CC[C@@H](CO)c1cnccn1)CC2 C19H31N2O2P
H 0.413 -1.106 -2.288
H -5.679 1.409 -1.913
H 1.475 -3.751 4.070
C -0.002 3.056 0.257
H -0.773 3.294 -1.751
C 3.256 -2.424 1.703
H -2.668 2.973 -0.049
H 0.873 2.705 -1.705
C -0.099 2.626 -1.216
C 1.005 -1.920 -0.391
C 3.339 -4.538 3.339
H -1.460 -2.420 -0.690
H -3.139 3.529 -2.090
N 4.361 -4.404 2.490
C -1.377 -1.411 -1.095
C 2.502 -1.615 -0.554
C 2.683 -0.001 1.402
C -1.011 2.313 1.136
H -4.833 2.221 -0.586
H -0.189 4.130 0.315
H 5.132 -3.216 0.994
H -3.066 1.635 1.011
C -2.083 -0.415 -0.187
N 2.239 -2.572 2.558
H 1.971 0.987 -0.080
P -3.308 1.052 -2.146
H -1.863 -1.413 -2.071
H -0.669 0.986 -2.478
C 2.292 -3.630 3.371
C -0.627 1.215 -1.403
C 3.242 -1.263 0.747
H 3.006 -2.468 -1.013
C 0.108 -1.037 -1.236
H 1.667 -0.178 1.758
H 4.278 -1.050 0.472
H 0.696 -1.826 0.653
C -2.034 1.012 -0.771
H -1.234 2.897 2.029
C 4.308 -3.348 1.685
H -5.072 0.462 -0.561
C -3.136 2.743 -2.846
O 2.724 1.099 0.515
H -2.231 2.820 -3.446
H -0.576 1.371 1.474
H 3.362 -5.387 4.010
H -3.120 -0.717 -0.027
H 3.293 0.257 2.267
C -2.288 2.028 0.353
H -1.602 -0.411 0.794
H 0.801 -2.954 -0.676
O 0.319 0.317 -0.817
H 1.005 2.890 0.634
H 2.635 -0.777 -1.240
C -4.861 1.320 -1.198
H -3.985 2.904 -3.511

Rotational constants (GHz): 0.504, 0.109, 0.103

CO/C=C\C=N\Cl, C4H6ClNO

13
CO/C=C\C=N\Cl C4H6ClNO
H -1.043 2.648 -0.202
H -1.875 0.270 -0.167
H 1.748 -0.806 0.006
Cl 3.109 -2.946 -0.669
N 1.407 -2.679 -0.836
C -0.352 -1.165 -0.497
H -1.517 2.053 1.412
C -0.683 2.198 0.724
H 0.055 2.848 1.180
O -0.029 0.964 0.459
C 1.046 -1.522 -0.411
C -0.823 0.021 -0.085
H -1.041 -1.883 -0.914

Rotational constants (GHz): 7.681, 0.743, 0.680